## Computed geometry and vibrations of CC(C)(C)[C@@H]1NC[C@]2(Cl)CCCN[C@H]12, C11H21ClN2 (isolated molecules, Å, at the energy minimum)

35
CC(C)(C)[C@@H]1NC[C@]2(Cl)CCCN[C@H]12 C11H21ClN2
H -1.492 3.134 -1.171
H 1.671 -1.490 2.332
H -2.687 -0.373 -0.439
C 1.757 -0.414 -0.695
H 0.589 -1.838 -1.811
Cl 2.801 0.980 -1.203
H -0.824 1.492 2.165
H -0.506 2.952 1.212
H 3.237 -1.920 -1.076
C 0.829 -0.773 -1.857
H 0.329 1.808 -0.750
H 1.314 -0.584 -2.813
C 2.686 -1.522 -0.222
N 0.108 -1.022 1.058
C 0.760 0.084 0.373
H 1.269 0.704 1.113
C -2.552 0.273 0.428
H -3.517 0.724 0.669
H -2.137 2.615 1.797
C -1.544 1.381 0.124
C -0.215 0.894 -0.483
N -0.392 0.028 -1.665
C 1.047 -2.000 1.592
H -0.590 0.580 -2.486
H -2.466 1.795 -1.804
C 1.932 -2.621 0.520
H 1.310 -3.197 -0.168
H 3.421 -1.077 0.452
H -2.238 -0.329 1.277
C -2.179 2.330 -0.897
H 0.480 -2.765 2.122
H 2.646 -3.316 0.964
C -1.230 2.156 1.401
H -3.080 2.782 -0.482
H -0.541 -1.474 0.424

Harmonic vibrations (cm^-1): 44, 84, 109, 145, 165, 197, 236, 256, 265, 280, 298, 303, 324, 338, 343, 372, 389, 404, 440, 487, 536, 541, 595, 662, 728, 775, 796, 842, 857, 879, 897, 915, 943, 950, 954, 963, 983, 1002, 1016, 1038, 1045, 1061, 1081, 1090, 1130, 1164, 1186, 1197, 1214, 1234, 1240, 1260, 1278, 1286, 1311, 1323, 1344, 1358, 1372, 1381, 1385, 1390, 1394, 1396, 1407, 1429, 1443, 1485, 1487, 1489, 1497, 1500, 1502, 1505, 1509, 1519, 1520, 1537, 2990, 3020, 3023, 3024, 3027, 3035, 3035, 3040, 3072, 3078, 3088, 3093, 3094, 3097, 3097, 3101, 3105, 3110, 3142, 3507, 3573
Zero-point energy: 8.595 eV
Entropy at 298.15 K (vibrations below 60 cm^-1 counted as 60): 484.8 J/(mol K)
Rotational constants (GHz): 0.902, 0.500, 0.404